Proton affinity by substituent, computed (isolated molecules, 298.15 K, ±0.4 kcal/mol)

substituent: molecule, product, proton affinity (kcal/mol)
chloro: NCNCCl, NC[NH2+]CCl, 212.8
carbamoyl: NCNCC(N)=O, NC[NH2+]CC(N)=O, 228.7
ethyl: CCCNCN, CCC[NH2+]CN, 229.9
methoxycarbonyl: COC(=O)CNCN, COC(=O)C[NH2+]CN, 227.1
acetyl: CC(=O)CNCN, CC(=O)C[NH2+]CN, 227.1
bromo: NCNCBr, NC[NH2+]CBr, 212.2
acetoxy: CC(=O)OCNCN, CC(=O)OC[NH2+]CN, 222.5
fluoro: NCNCF, NC[NH2+]CF, 211.9
amino: NCNCN, NC[NH2+]CN, 229.2
methylsulfonyl: CS(=O)(=O)CNCN, CS(=O)(=O)C[NH2+]CN, 218.0
H: CNCN, C[NH2+]CN, 226.5
isopropyl: CC(C)CNCN, CC(C)C[NH2+]CN, 230.9
trifluoromethyl: NCNCC(F)(F)F, NC[NH2+]CC(F)(F)F, 215.5
nitro: NCNC[N+](=O)[O-], NC[NH2+]C[N+](=O)[O-], 207.1
phenyl: NCNCc1ccccc1, NC[NH2+]Cc1ccccc1, 230.7
cyano: N#CCNCN, N#CC[NH2+]CN, 211.1
acetamido: CC(=O)NCNCN, CC(=O)NC[NH2+]CN, 230.4
methylthio: CSCNCN, CSC[NH2+]CN, 223.9
methyl: CCNCN, CC[NH2+]CN, 228.8
hydroxymethyl: NCNCCO, NC[NH2+]CCO, 229.7
tert-butyl: CC(C)(C)CNCN, CC(C)(C)C[NH2+]CN, 231.4
hydroxy: NCNCO, NC[NH2+]CO, 222.1
ethynyl: C#CCNCN, C#CC[NH2+]CN, 223.5
methoxy: COCNCN, COC[NH2+]CN, 223.4
dimethylamino: CN(C)CNCN, CN(C)C[NH2+]CN, 228.4
mercapto: NCNCS, NC[NH2+]CS, 221.4
benzyl: NCNCCc1ccccc1, NC[NH2+]CCc1ccccc1, 232.7
aminomethyl: NCCNCN, NCC[NH2+]CN, 235.6
formyl: NCNCC=O, NC[NH2+]CC=O, 223.5
vinyl: C=CCNCN, C=CC[NH2+]CN, 228.3
carboxy: NCNCC(=O)O, NC[NH2+]CC(=O)O, 223.7
cyclopropyl: NCNCC1CC1, NC[NH2+]CC1CC1, 230.7